Effects of one substituent (calculated, gas phase, 298.15 K, ±1.9 kJ/mol)

**Bond dissociation enthalpy**

| substituent | molecule | product | bond dissociation enthalpy (kJ/mol) |
| --- | --- | --- | --- |
| oxiranyl | ClCCCCC1CO1 | ClC[CH]CCC1CO1 + [H] | 409.2 |
| dimethylphosphino | CP(C)CCCCCl | CP(C)CC[CH]CCl + [H] | 409.2 |
| chloromethyl | ClCCCCCCl | ClC[CH]CCCCl + [H] | 409.4 |
| hydroxymethyl | OCCCCCCl | OCCC[CH]CCl + [H] | 409.7 |
| fluoromethyl | FCCCCCCl | FCCC[CH]CCl + [H] | 410.2 |
| ethyl | CCCCCCCl | CCCC[CH]CCl + [H] | 410.4 |
| chloro | ClCCCCCl | ClC[CH]CCCl + [H] | 412.7 |
| bromo | ClCCCCBr | ClC[CH]CCBr + [H] | 412.8 |

| substituent | molecule | product | bond dissociation enthalpy (kJ/mol) |
| --- | --- | --- | --- |
| phenyl | Brc1ccc2ccc(-c3ccccc3)cc2n1 | Brc1ccc2c[c]c(-c3ccccc3)cc2n1 + [H] | 472.2 |
| aminomethyl | NCc1ccc2ccc(Br)nc2c1 | NCc1[c]cc2ccc(Br)nc2c1 + [H] | 473.9 |
| amino | Nc1ccc2ccc(Br)nc2c1 | Nc1[c]cc2ccc(Br)nc2c1 + [H] | 475.0 |
| methylthio | CSc1ccc2ccc(Br)nc2c1 | CSc1[c]cc2ccc(Br)nc2c1 + [H] | 476.1 |
| methoxycarbonyl | COC(=O)c1ccc2ccc(Br)nc2c1 | COC(=O)c1[c]cc2ccc(Br)nc2c1 + [H] | 479.9 |
| chloro | Clc1ccc2ccc(Br)nc2c1 | Clc1[c]cc2ccc(Br)nc2c1 + [H] | 481.1 |
| formyl | O=Cc1ccc2ccc(Br)nc2c1 | O=Cc1[c]cc2ccc(Br)nc2c1 + [H] | 481.9 |
| nitro | O=[N+]([O-])c1ccc2ccc(Br)nc2c1 | O=[N+]([O-])c1[c]cc2ccc(Br)nc2c1 + [H] | 485.5 |

**Proton affinity**

| substituent | molecule | product | proton affinity (kJ/mol) |
| --- | --- | --- | --- |
| cyano | N#CCNC(=O)OCO | N#CCNC(=[OH+])OCO | 828.6 |
| bromo | O=C(NCBr)OCO | OCOC(=[OH+])NCBr | 838.2 |
| hydroxy | O=C(NCO)OCO | OCNC(=[OH+])OCO | 851.3 |
| formyl | O=CCNC(=O)OCO | O=CCNC(=[OH+])OCO | 856.8 |
| methoxy | COCNC(=O)OCO | COCNC(=[OH+])OCO | 867.2 |
| isopropyl | CC(C)CNC(=O)OCO | CC(C)CNC(=[OH+])OCO | 874.3 |
| carbamoyl | NC(=O)CNC(=O)OCO | NC(=O)CNC(=[OH+])OCO | 876.8 |
| hydroxymethyl | O=C(NCCO)OCO | OCCNC(=[OH+])OCO | 899.9 |